Electron affinities of radicals, calculated (isolated molecules, 298.15 K, from a machine-learned potential, ±3 kJ/mol)

radical: anion; electron affinity (kJ/mol)
CC(C)C1C[N]CC1C(C)(C)C: CC(C)C1C[N-]CC1C(C)(C)C; 74.6
CC(C)C1C[N]COC1: CC(C)C1C[N-]COC1; 123.4
CC(C)C1C[N]c2nn[nH]c2C1CNc1ccc2snnc2c1: CC(C)C1C[N-]c2nn[nH]c2C1CNc1ccc2snnc2c1; 177.8
CC(C)C1C[N]c2csnc2C(C)C1[N+](=O)[O-]: CC(C)C1C[N-]c2csnc2C(C)C1[N+](=O)[O-]; 191.2
CC(C)C1CNc2nn[nH]c2C1C[N]c1ccc2snnc2c1: CC(C)C1CNc2nn[nH]c2C1C[N-]c1ccc2snnc2c1; 271.3
CC(C)C1CNC2=C([N]N=N2)C1CNc1ccc2snnc2c1: CC(C)C1CNc2nn[n-]c2C1CNc1ccc2snnc2c1; 300.6